Conformers (computed, gas phase, atoms numbered as in the SMILES, hydrogens last, machine-learned potential, ±0.4 kJ/mol)

C#CC[P@H]Cc1ccccc1:

{"conformer": "1", "shape": "C2-C3-P4-C5 50°; C3-P4-C5-C6 71°; P4-C5-C6-C7 -101°", "energy_above_the_lowest_kj_per_mol": 0.0}
{"conformer": "2", "shape": "C2-C3-P4-C5 -69°; C3-P4-C5-C6 -51°; P4-C5-C6-C7 -83°", "energy_above_the_lowest_kj_per_mol": 0.8}
{"conformer": "3", "shape": "C2-C3-P4-C5 49°; C3-P4-C5-C6 -164°; P4-C5-C6-C7 96°", "energy_above_the_lowest_kj_per_mol": 4.9}
{"conformer": "4", "shape": "C2-C3-P4-C5 168°; C3-P4-C5-C6 -49°; P4-C5-C6-C7 -77°", "energy_above_the_lowest_kj_per_mol": 6.6}
{"conformer": "5", "shape": "C2-C3-P4-C5 -71°; C3-P4-C5-C6 -167°; P4-C5-C6-C7 93°", "energy_above_the_lowest_kj_per_mol": 8.4}

N/C(=N\O)c1cccc(C(=O)O[C@H](N)c2cnnc(O)n2)c1:

{"conformer": "1", "shape": "H23-N1-C2-N3 -152°; C2-N3-O4-H25 180°; N1-C2-C5-C6 -159°; C8-C9-C10-O11 176°; C9-C10-O12-C13 178°; hydrogen bond N14-H···N21 2.20 Å", "energy_above_the_lowest_kj_per_mol": 0.0}
{"conformer": "2", "shape": "H23-N1-C2-N3 -150°; C2-N3-O4-H25 180°; N1-C2-C5-C6 26°; C8-C9-C10-O11 -174°; C9-C10-O12-C13 -178°", "energy_above_the_lowest_kj_per_mol": 2.8}
{"conformer": "3", "shape": "H23-N1-C2-N3 -14°; C2-N3-O4-H25 -180°; N1-C2-C5-C6 -157°; C8-C9-C10-O11 -1°; C9-C10-O12-C13 178°", "energy_above_the_lowest_kj_per_mol": 4.2}
{"conformer": "4", "shape": "H23-N1-C2-N3 14°; C2-N3-O4-H25 180°; N1-C2-C5-C6 158°; C8-C9-C10-O11 4°; C9-C10-O12-C13 -178°", "energy_above_the_lowest_kj_per_mol": 5.8}
{"conformer": "5", "shape": "H23-N1-C2-N3 -15°; C2-N3-O4-H25 179°; N1-C2-C5-C6 23°; C8-C9-C10-O11 177°; C9-C10-O12-C13 176°; hydrogen bond N14-H···O11 2.29 Å", "energy_above_the_lowest_kj_per_mol": 6.9}

CN/C(=C/[C@H]1CCN[C@H](C)[C@@H]2CCCC[C@@H]2[C@@H]1OC)[C@@H]1CSCS1:

{"conformer": "1", "shape": "C1-N2-C3-C4 -11°; C3-C4-C5-C6 134°; C16-C17-O18-C19 83°; N2-C3-C20-C21 63°; C9 on C11 axial; C17 on C16 equatorial", "energy_above_the_lowest_kj_per_mol": 0.0}
{"conformer": "2", "shape": "C1-N2-C3-C4 12°; C3-C4-C5-C6 150°; C16-C17-O18-C19 154°; N2-C3-C20-C21 84°; C9 on C11 equatorial; C17 on C16 axial", "energy_above_the_lowest_kj_per_mol": 14.3}
{"conformer": "3", "shape": "C1-N2-C3-C4 -9°; C3-C4-C5-C6 -4°; C16-C17-O18-C19 154°; N2-C3-C20-C21 60°; hydrogen bond N8-H···O18 2.06 Å", "energy_above_the_lowest_kj_per_mol": 23.8}
{"conformer": "4", "shape": "C1-N2-C3-C4 -114°; C3-C4-C5-C6 115°; C16-C17-O18-C19 149°; N2-C3-C20-C21 30°; C9 on C11 equatorial; C17 on C16 axial", "energy_above_the_lowest_kj_per_mol": 27.3}